One bond to hydrogen stretched or pressed: calculated positions (Å) and forces (eV/Å, ±0.009); atoms in the order of the SMILES, hydrogens last

molecule                             bond     relaxed length (Å)  length (Å)  force on H, away from its neighbour (eV/Å)  energy above the relaxed shape (eV)
Cc1cccc(C(F)F)c1                     C7–H17   1.090               1.417       -4.366                                      0.975
C=C(C)C(=O)/C=C/[C@@H](O)C(C)(C)C    C12–H28  1.090               0.958       6.418                                       0.370
FC(F)BCC1CC1                         C8–H17   1.081               1.189       -2.767                                      0.167
Cc1ccc([C@@H](Cl)Cc2ccc(C#N)cc2)cc1  C4–H23   1.083               1.191       -2.763                                      0.166

Cc1cccc(C(F)F)c1:

C1: at (0.136, -2.025, -1.740); force (-0.011, -0.001, 0.015)
C2: at (0.139, -0.726, -0.987); force (0.004, 0.002, 0.033)
C3: at (0.568, 0.453, -1.594); force (-0.004, 0.003, -0.009)
C4: at (0.604, 1.649, -0.886); force (0.021, 0.005, -0.001)
C5: at (0.207, 1.687, 0.444); force (-0.007, -0.009, 0.038)
C6: at (-0.226, 0.516, 1.060); force (-0.281, 0.096, 0.084)
C7: at (-0.716, 0.555, 2.477); force (-3.290, 0.684, 0.516)
F8: at (-0.047, 1.500, 3.190); force (-0.415, -0.297, -0.181)
F9: at (-0.506, -0.639, 3.092); force (-0.254, 0.453, -0.139)
C10: at (-0.262, -0.678, 0.347); force (-0.008, -0.054, -0.005)
H11: at (-0.020, -1.860, -2.804); force (0.002, -0.002, -0.007)
H12: at (-0.648, -2.687, -1.377); force (0.006, 0.000, -0.004)
H13: at (1.088, -2.543, -1.620); force (0.001, 0.000, -0.002)
H14: at (0.876, 0.434, -2.632); force (0.000, 0.001, 0.006)
H15: at (0.944, 2.552, -1.371); force (-0.002, 0.002, 0.002)
H16: at (0.239, 2.611, 1.003); force (-0.012, 0.005, -0.005)
H17: at (-2.098, 0.847, 2.585); force (4.259, -0.901, -0.335)
H18: at (-0.597, -1.581, 0.839); force (-0.009, 0.012, -0.006)

C=C(C)C(=O)/C=C/[C@@H](O)C(C)(C)C:

C1: at (0.068, -0.126, 3.751); force (0.015, -0.001, 0.004)
C2: at (-1.192, 0.047, 3.333); force (-0.011, 0.004, -0.001)
C3: at (-2.372, -0.066, 4.247); force (-0.002, -0.003, 0.029)
C4: at (-1.514, 0.309, 1.900); force (-0.003, 0.009, -0.005)
O5: at (-2.674, 0.237, 1.527); force (-0.011, -0.004, 0.001)
C6: at (-0.423, 0.650, 0.951); force (0.023, -0.002, 0.047)
C7: at (-0.649, 0.640, -0.365); force (-0.012, -0.012, -0.046)
C8: at (0.373, 0.980, -1.407); force (-0.015, 0.016, -0.007)
O9: at (1.509, 1.628, -0.855); force (0.009, -0.006, 0.002)
C10: at (0.874, -0.250, -2.191); force (0.063, 0.038, -0.122)
C11: at (1.642, -1.194, -1.271); force (-0.003, -0.019, -0.004)
C12: at (-0.318, -0.981, -2.805); force (3.503, 2.529, -4.307)
C13: at (1.792, 0.236, -3.311); force (0.027, 0.019, 0.024)
H14: at (0.913, -0.070, 3.082); force (0.003, -0.001, 0.004)
H15: at (0.278, -0.353, 4.787); force (-0.003, 0.001, -0.004)
H16: at (-3.037, -0.859, 3.910); force (-0.005, 0.003, -0.001)
H17: at (-2.051, -0.276, 5.266); force (-0.004, 0.010, -0.025)
H18: at (-2.955, 0.854, 4.238); force (0.009, -0.016, -0.005)
H19: at (0.557, 0.902, 1.330); force (-0.009, 0.003, -0.014)
H20: at (-1.643, 0.375, -0.709); force (0.010, -0.009, 0.002)
H21: at (-0.111, 1.643, -2.138); force (0.007, -0.005, -0.001)
H22: at (1.211, 2.439, -0.439); force (-0.002, 0.006, 0.008)
H23: at (2.501, -0.692, -0.829); force (-0.006, -0.006, 0.002)
H24: at (2.000, -2.052, -1.843); force (-0.001, 0.012, 0.010)
H25: at (1.008, -1.566, -0.466); force (0.005, -0.004, 0.005)
H26: at (0.037, -1.778, -3.459); force (0.056, 0.059, -0.062)
H27: at (-0.931, -0.306, -3.406); force (0.078, 0.022, -0.054)
H28: at (-0.876, -1.379, -2.135); force (-3.720, -2.641, 4.515)
H29: at (2.647, 0.775, -2.910); force (0.009, 0.001, -0.002)
H30: at (1.256, 0.900, -3.992); force (-0.007, -0.002, 0.002)
H31: at (2.157, -0.615, -3.888); force (-0.006, 0.001, 0.006)

FC(F)BCC1CC1:

F1: at (2.122, 1.127, -2.244); force (-0.003, -0.035, 0.010)
C2: at (1.979, -0.174, -1.837); force (-0.023, 0.027, -0.022)
F3: at (1.642, -0.898, -2.956); force (0.009, 0.008, 0.015)
B4: at (0.838, -0.369, -0.742); force (-0.002, 0.022, 0.004)
C5: at (0.081, 0.863, -0.196); force (0.000, -0.011, -0.033)
C6: at (-0.981, 0.677, 0.857); force (0.066, -0.059, 0.033)
C7: at (-1.856, -0.543, 0.857); force (0.078, -0.028, 0.018)
C8: at (-0.817, -0.363, 1.929); force (2.059, -1.476, -0.205)
H9: at (2.967, -0.513, -1.518); force (0.015, -0.001, -0.001)
H10: at (0.641, -1.497, -0.416); force (-0.001, -0.011, -0.011)
H11: at (-0.337, 1.354, -1.088); force (-0.001, 0.007, -0.005)
H12: at (0.839, 1.586, 0.137); force (-0.002, -0.006, 0.004)
H13: at (-1.466, 1.589, 1.175); force (0.004, 0.016, 0.011)
H14: at (-1.667, -1.293, 0.103); force (-0.001, -0.003, -0.015)
H15: at (-2.893, -0.426, 1.132); force (-0.016, -0.011, 0.012)
H16: at (-1.151, -0.128, 2.927); force (0.065, -0.049, 0.032)
H17: at (0.148, -1.056, 1.875); force (-2.246, 1.609, 0.148)

Cc1ccc([C@@H](Cl)Cc2ccc(C#N)cc2)cc1:

C1: at (-2.025, 2.252, 3.154); force (-0.020, -0.012, 0.002)
C2: at (-0.912, 1.537, 2.443); force (0.024, -0.053, 0.024)
C3: at (-0.304, 2.092, 1.321); force (0.022, 0.107, -0.126)
C4: at (0.751, 1.445, 0.685); force (1.053, 1.028, -2.027)
C5: at (1.219, 0.224, 1.156); force (0.083, 0.047, -0.113)
C6: at (2.293, -0.504, 0.402); force (0.014, -0.006, 0.001)
Cl7: at (3.641, -0.975, 1.499); force (0.001, -0.007, -0.001)
C8: at (1.783, -1.766, -0.300); force (0.009, -0.032, -0.002)
C9: at (0.749, -1.420, -1.335); force (-0.012, 0.014, -0.039)
C10: at (1.135, -1.123, -2.643); force (-0.012, -0.002, 0.026)
C11: at (0.200, -0.743, -3.595); force (0.031, 0.007, -0.009)
C12: at (-1.146, -0.654, -3.240); force (-0.038, 0.000, 0.007)
C13: at (-2.119, -0.255, -4.214); force (-0.015, 0.004, -0.019)
N14: at (-2.907, 0.071, -4.999); force (0.024, -0.009, 0.020)
C15: at (-1.549, -0.954, -1.937); force (0.056, -0.001, -0.011)
C16: at (-0.603, -1.333, -0.996); force (-0.018, 0.007, -0.011)
C17: at (0.616, -0.339, 2.282); force (-0.025, 0.057, -0.016)
C18: at (-0.434, 0.310, 2.913); force (-0.006, -0.001, 0.020)
H19: at (-1.634, 2.863, 3.968); force (0.005, 0.002, 0.001)
H20: at (-2.734, 1.546, 3.584); force (0.014, 0.011, -0.014)
H21: at (-2.564, 2.909, 2.475); force (-0.005, 0.003, 0.004)
H22: at (-0.659, 3.040, 0.938); force (0.006, -0.022, 0.010)
H23: at (1.249, 1.934, -0.280); force (-1.157, -1.140, 2.235)
H24: at (2.740, 0.164, -0.331); force (-0.009, 0.002, 0.014)
H25: at (1.364, -2.437, 0.451); force (0.004, 0.005, 0.001)
H26: at (2.630, -2.271, -0.764); force (-0.017, 0.007, 0.005)
H27: at (2.179, -1.195, -2.919); force (0.007, 0.003, -0.004)
H28: at (0.504, -0.517, -4.607); force (-0.006, -0.004, 0.013)
H29: at (-2.592, -0.883, -1.671); force (-0.024, -0.003, 0.006)
H30: at (-0.914, -1.551, 0.016); force (-0.004, -0.003, 0.008)
H31: at (0.980, -1.281, 2.670); force (0.010, -0.014, 0.003)
H32: at (-0.890, -0.138, 3.787); force (0.002, 0.008, -0.012)